Computed forces (±0.009 eV/Å), one bond to hydrogen stretched or pressed. Atoms in the order of the SMILES, hydrogens last

molecule                            bond     relaxed length (Å)  length (Å)  force on H, away from its neighbour (eV/Å)  energy above the relaxed shape (eV)
OC/C=C/[C@@H]1C[C@@H]1C1CCC1        C11–H26  1.088               1.306       -3.903                                      0.522
S[C@H]1C=C[C@@H](c2ccc(Cl)cc2)C=C1  C11–H22  1.080               1.188       -2.808                                      0.167
CN(C)NC(=O)N[N+](=O)[O-]            C1–H11   1.086               1.194       -2.655                                      0.158
C=C[C@@H](C#N)N/C=C\[S@](C)=O       C1–H13   1.080               0.994       3.923                                       0.155